Calculated tautomers (isolated molecules, 298.15 K, ±0.4 kcal/mol)

tautomer A	tautomer B	ΔH (A to B) (kcal/mol)	ΔG (A to B) (kcal/mol)	B at equilibrium (%)
[O-][N+](O)=C1CCCC1Cl	O=[N+]([O-])C1CCCC1Cl	-9.6	-9.5	>99